# Computed reaction thermochemistry (isolated molecules, 298.15 K, from a machine-learned potential, ±2 kJ/mol)

reaction	type	heat of reaction (kJ/mol)
NC(=O)CC(O)=CBr + BrBr ⇌ NC(=O)CC(O)(Br)C(Br)Br	addition of bromine to the C=C bond	-99.5
NC(=O)CC(O)=CBr + C ⇌ CCC(N)=O + OC=CBr	exchange of groups with methane	32.6
OB(O)N=CC=CF + O ⇌ OB(O)N=CCC(O)F	addition of water to the C=C bond	-77.5
OB(O)N=CC=CF + C ⇌ C=CF + CC=NB(O)O	exchange of groups with methane	25.5